**Bonds broken and formed, calculated (gas phase, 298.15 K, bond dissociation enthalpies in kJ/mol, machine-learned potential, ±2 kJ/mol)**

SN1CCN(C2CC2)CC1 + chloromethane (CCl) -> CSN1CCN(C2CC2)CC1 + hydrogen chloride (Cl)
Broken: S-H in SN1CCN(C2CC2)CC1 296, C-Cl in chloromethane (CCl) 350
Formed: S-C in CSN1CCN(C2CC2)CC1 243, H-Cl in hydrogen chloride (Cl) 431
ΔH = 646 - 674 = -28 kJ/mol